Calculated isomers (gas phase, 298.15 K)

**C14H13NO (±0.03 eV)**

| isomer | enthalpy above the lowest of these (eV) |
| --- | --- |
| CC(=O)Nc1ccccc1-c1ccccc1 | 0.000 |
| C=Cc1cccc2ccc(NC(C)=O)cc12 | 0.367 |
| C=C(C)/C=C/C(=O)Cc1ccc(C#N)cc1 | 1.730 |
| c1ccc(Cc2cccnc2[C@@H]2CO2)cc1 | 1.971 |
| C=CC/C=C/C(=O)Cc1ccc(C#N)cc1 | 2.024 |
| C(=C\[C@@H]1CCO1)/c1ccc2ncccc2c1 | 2.121 |

**C10H13BBrClFNO5 (±0.013 eV)**

| isomer | enthalpy above the lowest of these (eV) |
| --- | --- |
| NC(=O)OB(O)[C@@]1(F)[C@@H](Cl)[C@@H]2CC[C@@](Br)(C(=O)O)C[C@@H]21 | 0.000 |
| NC(=O)OB(O)[C@@]1(F)[C@@H]2C[C@@](Br)(C(=O)O)CC[C@@H]2[C@@H]1Cl | 0.207 |
| NC(=O)OB(O)[C@@]1(F)[C@@H]2C[C@](Br)(C(=O)O)CC[C@H]2[C@@H]1Cl | 0.399 |

**C8H12 (±0.016 eV)**

| isomer | enthalpy above the lowest of these (eV) |
| --- | --- |
| C#CC1CCCCC1 | 0.000 |
| C=CC[C@@H]1C=C(C)C1 | 0.526 |
| C#CC[C@@H](C)C1CC1 | 1.058 |
| C#C[C@@H](C)CC1CC1 | 1.094 |

**C9H12OS (±0.02 eV)**

| isomer | enthalpy above the lowest of these (eV) |
| --- | --- |
| CCc1ccc(CC(C)=O)s1 | 0.000 |
| C[S@@](=O)CCc1ccccc1 | 0.575 |
| CC(C)CC(=S)c1ccco1 | 0.784 |
| CC(C)[C@@H]1O[C@H]1c1cccs1 | 1.106 |
| C#CC[C@@H](C=C)O/C=C\SC | 3.379 |
| CC#C/C=C/[C@@H]1C[C@H]1[S@](C)=O | 3.489 |

**C9H10BrFOS (±0.01 eV)**

| isomer | enthalpy above the lowest of these (eV) |
| --- | --- |
| C[S@@](=O)C[C@@H](Br)c1ccc(F)cc1 | 0.000 |
| C[S@@](=O)C[C@H](Br)c1ccc(F)cc1 | 0.032 |

**C10H7ClN2O2 (±0.011 eV)**

| isomer | enthalpy above the lowest of these (eV) |
| --- | --- |
| N#CCC(=O)O/N=C/c1ccc(Cl)cc1 | 0.000 |
| N#CCC(=O)O/N=C\c1ccc(Cl)cc1 | 0.070 |

**C12H13ClOS (±0.011 eV)**

| isomer | enthalpy above the lowest of these (eV) |
| --- | --- |
| C[S@@](=O)/C(=C/c1ccc(Cl)cc1)C1CC1 | 0.000 |
| C[S@@](=O)/C(=C\c1ccc(Cl)cc1)C1CC1 | 0.168 |

**C4H7ClO2Si (±0.008 eV)**

| isomer | enthalpy above the lowest of these (eV) |
| --- | --- |
| O=C(/C=C(\O)Cl)C[SiH3] | 0.000 |
| O=C(/C=C(/O)Cl)C[SiH3] | 0.537 |